# Bonds broken and formed, computed (gas phase, 298.15 K, bond dissociation enthalpies in kcal/mol, ±0.5 kcal/mol)

CNS(=O)(=O)CC=O + OO -> O=CCS(=O)(=O)NCO + O: ΔH -67.8 kcal/mol
  broken: C-H in CNS(=O)(=O)CC=O 96.2, O-O in OO 50.1
  formed: C-O in O=CCS(=O)(=O)NCO 95.5, H-O in O 118.6